Calculated positions (Å), a relaxed molecule. Atoms in no particular order

{"atoms": ["C", "C", "H", "H", "C", "O", "H", "H", "C", "H", "O", "H", "S", "H", "H", "H", "C", "C", "H", "H", "H", "C", "H", "C", "C", "F", "C", "C"],
 "positions": [[2.982, -1.112, 0.613], [-1.158, 0.688, 1.374], [3.736, 1.597, -1.279], [-4.842, 0.675, -1.172], [3.67, -0.025, 0.107], [-1.204, 1.835, 1.014], [-3.86, 0.621, 0.3], [-1.029, 0.957, -1.012], [3.166, 0.757, -0.914], [-0.416, -2.018, -1.342], [-1.218, -0.375, 0.54], [-0.195, -0.796, -2.592], [-2.84, -0.496, -1.577], [-1.771, -0.531, 3.014], [3.417, -1.698, 1.41], [1.515, 1.034, -2.244], [1.922, 0.43, -1.444], [-1.236, -0.102, -0.869], [1.185, -2.266, 0.455], [-0.04, -0.232, 2.919], [-1.12, 1.072, 3.461], [-1.021, 0.224, 2.792], [-3.45, 1.766, -0.999], [-0.167, -0.971, -1.516], [-3.835, 0.774, -0.775], [4.872, 0.279, 0.624], [1.74, -1.421, 0.069], [1.197, -0.659, -0.964]]}

SMILES: CS[C@H](Cc1ccc(F)cc1)OC(C)=O